## Calculated electron affinities of radicals (gas phase, 298.15 K, ±2 kJ/mol)

radical: anion | electron affinity (kJ/mol)
COC(=O)[CH]NCOC(C)=O: COC(=O)[CH-]NCOC(C)=O | 124.1
O=C([CH]O)c1cccc(O)c1: O=C([CH-]O)c1cccc(O)c1 | 176.5
[CH2]C(=O)OCNCC(=O)OC: [CH2-]C(=O)OCNCC(=O)OC | 190.2
COC(=O)N1CCC(c2ccccc2)[CH]C1=O: COC(=O)N1CCC(c2ccccc2)[CH-]C1=O | 202.0
[O]CC(=O)c1cccc(O)c1: O=C(C[O-])c1cccc(O)c1 | 252.0
[O]c1cccc(C(=O)CO)c1: O=C(CO)c1cccc([O-])c1 | 274.9
CN(C)CC=CC(=O)[CH]C(F)(F)F: CN(C)CC=CC(=O)[CH-]C(F)(F)F | 278.9